Reaction enthalpies from bond strengths, calculated (isolated molecules, 298.15 K, bond dissociation enthalpies in kJ/mol, ±2 kJ/mol):

CN(C)C1CCCC(O)C1 + O → CO + CNC1CCCC(O)C1; broken C-N in CN(C)C1CCCC(O)C1 321.5, O-H in O 496.4; formed C-O in CO 384.1, N-H in CNC1CCCC(O)C1 395.8; ΔH 817.9 - 779.9 = 38.0 kJ/mol

COC(=O)C1CCCC(C#N)C1 + Cl → N#CC1CCCC(Cl)C1 + COC=O; broken C-C in COC(=O)C1CCCC(C#N)C1 388.0, Cl-H in Cl 431.1; formed C-Cl in N#CC1CCCC(Cl)C1 357.1, C-H in COC=O 415.9; ΔH 819.1 - 773.0 = 46.1 kJ/mol

COC(=O)C1CCCC(C)C1 + O → COC(=O)C1CCC(O)C(C)C1 + [H][H]; broken C-H in COC(=O)C1CCCC(C)C1 416.3, O-H in O 496.4; formed C-O in COC(=O)C1CCC(O)C(C)C1 401.5, H-H in [H][H] 435.4; ΔH 912.7 - 836.9 = 75.8 kJ/mol

COC(=O)C1CCCC(Cl)C1 + S → O=C(S)C1CCCC(Cl)C1 + CO; broken C-O in COC(=O)C1CCCC(Cl)C1 420.0, S-H in S 380.5; formed C-S in O=C(S)C1CCCC(Cl)C1 313.0, O-H in CO 438.1; ΔH 800.5 - 751.1 = 49.4 kJ/mol